Conformers, computed (gas phase, atoms numbered as in the SMILES, hydrogens last, from a machine-learned potential, ±0.1 kcal/mol):

C=CC(C=C)N/C=C/SC:

conformer	shape	ΔE (kcal/mol)
1	C1-C2-C3-C4 107°; C2-C3-C4-C5 -122°; C2-C3-N6-C7 77°; C3-N6-C7-C8 -13°; C7-C8-S9-C10 113°	0.00
2	C1-C2-C3-C4 11°; C2-C3-C4-C5 -120°; C2-C3-N6-C7 168°; C3-N6-C7-C8 148°; C7-C8-S9-C10 117°	0.46
3	C1-C2-C3-C4 -106°; C2-C3-C4-C5 -113°; C2-C3-N6-C7 178°; C3-N6-C7-C8 -149°; C7-C8-S9-C10 111°	0.56
4	C1-C2-C3-C4 -131°; C2-C3-C4-C5 9°; C2-C3-N6-C7 159°; C3-N6-C7-C8 -15°; C7-C8-S9-C10 107°	0.83
5	C1-C2-C3-C4 -12°; C2-C3-C4-C5 130°; C2-C3-N6-C7 80°; C3-N6-C7-C8 -149°; C7-C8-S9-C10 109°	1.13

C=CC(C=C)N/C=C/[SiH3]:

conformer	shape	ΔE (kcal/mol)
1	C1-C2-C3-C4 16°; C2-C3-C4-C5 -119°; C2-C3-N6-C7 -158°; C3-N6-C7-C8 1°	0.00
2	C1-C2-C3-C4 -9°; C2-C3-C4-C5 115°; C2-C3-N6-C7 -165°; C3-N6-C7-C8 12°	0.42
3	C1-C2-C3-C4 -121°; C2-C3-C4-C5 12°; C2-C3-N6-C7 73°; C3-N6-C7-C8 -157°	0.57
4	C1-C2-C3-C4 124°; C2-C3-C4-C5 -106°; C2-C3-N6-C7 162°; C3-N6-C7-C8 13°	0.72
5	C1-C2-C3-C4 121°; C2-C3-C4-C5 -118°; C2-C3-N6-C7 179°; C3-N6-C7-C8 -153°	0.93

C=CC(C=C)N/C=C\[SiH3]:

conformer	shape	ΔE (kcal/mol)
1	C1-C2-C3-C4 12°; C2-C3-C4-C5 -120°; C2-C3-N6-C7 -159°; C3-N6-C7-C8 -158°	0.00
2	C1-C2-C3-C4 -123°; C2-C3-C4-C5 116°; C2-C3-N6-C7 -179°; C3-N6-C7-C8 154°	0.48
3	C1-C2-C3-C4 -107°; C2-C3-C4-C5 -112°; C2-C3-N6-C7 180°; C3-N6-C7-C8 -153°	0.53
4	C1-C2-C3-C4 -120°; C2-C3-C4-C5 -110°; C2-C3-N6-C7 75°; C3-N6-C7-C8 -157°	0.92
5	C1-C2-C3-C4 128°; C2-C3-C4-C5 -11°; C2-C3-N6-C7 -150°; C3-N6-C7-C8 -152°	1.11